## Computed bonds broken and formed (isolated molecules, 298.15 K, bond dissociation enthalpies in kcal/mol, ±0.4 kcal/mol)

CS + C → CCS + [H][H]: ΔH 11.7 kcal/mol
  broken: C-H in CS 94.8, C-H in C 104.7
  formed: C-C in CCS 83.7, H-H in [H][H] 104.1